## Vibrations (computed, gas phase, harmonic)

### C[S@](=O)c1ccc([SiH3])o1, C5H8O2SSi

Vibrational wavenumbers, cm⁻¹: 47, 91, 106, 113, 171, 200, 233, 284, 343, 368, 472, 510, 588, 644, 661, 691, 717, 824, 886, 924, 942, 950, 951, 955, 974, 977, 1022, 1124, 1138, 1174, 1223, 1327, 1347, 1454, 1469, 1508, 1596, 2264, 2268, 2276, 3045, 3156, 3162, 3255, 3279
Zero-point energy: 3.205 eV
Entropy at 298.15 K (vibrations below 60 cm^-1 counted as 60): 421.8 J/(mol K)
Rotational constants (GHz): 3.056, 0.618, 0.546

### O=C(O)c1ccc2nc(F)[nH]c2c1, C8H5FN2O2

Vibrational wavenumbers, cm⁻¹: 59, 88, 164, 186, 269, 313, 327, 368, 399, 449, 491, 543, 560, 569, 631, 646, 700, 710, 759, 765, 788, 854, 866, 911, 952, 980, 1047, 1096, 1147, 1184, 1227, 1244, 1308, 1319, 1381, 1391, 1479, 1500, 1545, 1616, 1636, 1694, 1792, 3213, 3214, 3229, 3680, 3779
Zero-point energy: 3.414 eV
Entropy at 298.15 K (vibrations below 60 cm^-1 counted as 60): 410.2 J/(mol K)
Rotational constants (GHz): 2.580, 0.425, 0.365

### C#Cc1cc([N+](=O)[O-])on1, C5H2N2O3

Vibrational wavenumbers, cm⁻¹: 62, 115, 119, 229, 231, 389, 442, 481, 561, 600, 620, 661, 687, 693, 761, 830, 849, 957, 1001, 1027, 1113, 1294, 1380, 1433, 1467, 1605, 1639, 2193, 3307, 3460
Zero-point energy: 1.873 eV
Entropy at 298.15 K (vibrations below 60 cm^-1 counted as 60): 378.3 J/(mol K)
Rotational constants (GHz): 4.566, 0.775, 0.662

### Fc1cc2cnccc2cc1/N=C\c1cnnc2c1COCC2, C17H13FN4O

Vibrational wavenumbers, cm⁻¹: 18, 31, 40, 84, 95, 115, 117, 132, 184, 247, 257, 284, 294, 313, 334, 364, 401, 415, 428, 437, 462, 466, 480, 509, 526, 534, 580, 604, 638, 657, 671, 691, 710, 756, 767, 779, 816, 831, 841, 849, 877, 884, 907, 923, 928, 936, 949, 961, 990, 1011, 1018, 1042, 1055, 1088, 1107, 1122, 1155, 1158, 1184, 1214, 1234, 1236, 1245, 1256, 1270, 1289, 1302, 1324, 1341, 1359, 1382, 1384, 1398, 1415, 1417, 1417, 1451, 1459, 1475, 1492, 1495, 1513, 1532, 1592, 1610, 1615, 1632, 1681, 1694, 2986, 2998, 3056, 3090, 3111, 3117, 3127, 3148, 3183, 3191, 3191, 3200, 3203
Zero-point energy: 7.462 eV
Entropy at 298.15 K (vibrations below 60 cm^-1 counted as 60): 560.3 J/(mol K)
Rotational constants (GHz): 0.628, 0.146, 0.141

### N#CCOCO, C3H5NO2

Vibrational wavenumbers, cm⁻¹: 60, 152, 220, 344, 349, 394, 591, 598, 907, 953, 1021, 1068, 1101, 1152, 1283, 1330, 1392, 1401, 1450, 1494, 1534, 2293, 3062, 3070, 3130, 3141, 3837
Zero-point energy: 2.314 eV
Entropy at 298.15 K (vibrations below 60 cm^-1 counted as 60): 334.6 J/(mol K)
Rotational constants (GHz): 7.951, 2.134, 1.975

### O=C(N[C@H]1CC[C@H]2CCN[C@]23CCN[C@H]13)c1ccnnc1, C15H21N5O

Vibrational wavenumbers, cm⁻¹: 18, 27, 43, 60, 96, 103, 150, 156, 178, 205, 221, 266, 278, 297, 308, 346, 376, 385, 415, 436, 460, 472, 504, 563, 588, 640, 658, 668, 686, 701, 714, 734, 766, 778, 797, 831, 852, 856, 874, 891, 896, 918, 940, 951, 956, 972, 990, 997, 1011, 1012, 1016, 1046, 1049, 1062, 1073, 1078, 1104, 1118, 1124, 1133, 1148, 1155, 1174, 1188, 1197, 1208, 1226, 1230, 1253, 1260, 1280, 1294, 1305, 1313, 1325, 1330, 1338, 1352, 1358, 1369, 1376, 1382, 1386, 1395, 1403, 1411, 1440, 1458, 1487, 1490, 1492, 1498, 1504, 1534, 1537, 1581, 1592, 1636, 1728, 2943, 3031, 3033, 3034, 3040, 3054, 3056, 3064, 3072, 3073, 3082, 3090, 3104, 3110, 3112, 3168, 3195, 3217, 3487, 3541, 3574
Zero-point energy: 9.829 eV
Entropy at 298.15 K (vibrations below 60 cm^-1 counted as 60): 560.0 J/(mol K)
Rotational constants (GHz): 0.628, 0.194, 0.172